## Enthalpies of isomers (calculated, gas phase, 298.15 K, machine-learned potential, ±0.4 kcal/mol)

### C13H19N3OS

isomer	relative enthalpy (kcal/mol)
NC[C@H]1CC[C@@H]2CCN(C(=O)c3cnsc3)[C@H]2C1	0.0
NC[C@H]1CC[C@H]2CCN(C(=O)c3cnsc3)[C@H]2C1	0.0
NC[C@H]1CC[C@@H]2CCN(C(=O)c3cnsc3)[C@@H]2C1	1.3
NC[C@H]1CC[C@H]2CCN(C(=O)c3cnsc3)[C@@H]2C1	1.5

### C6H10N2O4

isomer	relative enthalpy (kcal/mol)
NC(=O)CN(C=O)CCC(=O)O	0.0
COC(=O)CNC(=O)NCC=O	20.4
COC(=O)CC(=O)O/N=C/CN	64.6
O=C1C[C@H](CO)CCN1[N+](=O)[O-]	105.9